# Tautomers (computed, gas phase, 298.15 K, machine-learned potential, ±1.9 kJ/mol)

{"tautomer_a": "CCC(C)=C(O)NCCN", "tautomer_b": "CCC(C)C(=O)NCCN", "delta_h_a_to_b_kj_per_mol": -102, "delta_g_a_to_b_kj_per_mol": -104, "b_at_equilibrium": ">99"}
{"tautomer_a": "CCC(C)C(O)=NCCN", "tautomer_b": "CCC(C)C(=O)NCCN", "delta_h_a_to_b_kj_per_mol": -55, "delta_g_a_to_b_kj_per_mol": -60, "b_at_equilibrium": ">99"}
{"tautomer_a": "C=C(O)NCC(C=CO)N(C)C", "tautomer_b": "CC(=O)NCC(CC=O)N(C)C", "delta_h_a_to_b_kj_per_mol": -129, "delta_g_a_to_b_kj_per_mol": -138, "b_at_equilibrium": ">99"}
{"tautomer_a": "C=C(O)NCC(CC=O)N(C)C", "tautomer_b": "CC(=O)NCC(CC=O)N(C)C", "delta_h_a_to_b_kj_per_mol": -102, "delta_g_a_to_b_kj_per_mol": -105, "b_at_equilibrium": ">99"}
{"tautomer_a": "CC(O)=NCC(CC=O)N(C)C", "tautomer_b": "CC(=O)NCC(CC=O)N(C)C", "delta_h_a_to_b_kj_per_mol": -45, "delta_g_a_to_b_kj_per_mol": -53, "b_at_equilibrium": ">99"}
{"tautomer_a": "CC(=O)NCC(C=CO)N(C)C", "tautomer_b": "CC(=O)NCC(CC=O)N(C)C", "delta_h_a_to_b_kj_per_mol": -24, "delta_g_a_to_b_kj_per_mol": -31, "b_at_equilibrium": ">99"}
{"tautomer_a": "CS(=O)(=O)OC=C(O)O", "tautomer_b": "CS(=O)(=O)OCC(=O)O", "delta_h_a_to_b_kj_per_mol": -95, "delta_g_a_to_b_kj_per_mol": -96, "b_at_equilibrium": ">99"}
{"tautomer_a": "C=CC=C(O)C=CCS", "tautomer_b": "C=CCC(=O)C=CCS", "delta_h_a_to_b_kj_per_mol": -17, "delta_g_a_to_b_kj_per_mol": -17, "b_at_equilibrium": ">99"}
{"tautomer_a": "CC=CC(=O)C=CCS", "tautomer_b": "C=CCC(=O)C=CCS", "delta_h_a_to_b_kj_per_mol": 17, "delta_g_a_to_b_kj_per_mol": 18, "b_at_equilibrium": "<1"}